**Electron affinities of radicals (computed, isolated molecules, 298.15 K, machine-learned potential, ±2 kJ/mol)**

radical	anion	electron affinity (kJ/mol)
CN(C)c1cc([O])oc1N	CN(C)c1cc([O-])oc1N	125
CN(C)c1cc(O)oc1[NH]	CN(C)c1cc(O)oc1[NH-]	69
COC(=O)N1CCO[C](C=O)C1	COC(=O)N1CCO[C-](C=O)C1	171